Conformers of COC(=O)[C@H]1[C@](OC)(SC)[C@]1(C)C(F)(F)F (computed, gas phase, atoms numbered as in the SMILES, hydrogens last, ±0.1 kcal/mol)

conformer: shape | energy above the lowest (kcal/mol)
1: C1-O2-C3-O4 0°; O2-C3-C5-C6 139°; C5-C6-O7-C8 -80°; C5-C6-S9-C10 -159°; C6-C11-C13-F14 71° | 0.00
2: C1-O2-C3-O4 1°; O2-C3-C5-C6 95°; C5-C6-O7-C8 154°; C5-C6-S9-C10 75°; C6-C11-C13-F14 -172° | 0.42
3: C1-O2-C3-O4 -2°; O2-C3-C5-C6 -86°; C5-C6-O7-C8 155°; C5-C6-S9-C10 73°; C6-C11-C13-F14 -171° | 1.54
4: C1-O2-C3-O4 0°; O2-C3-C5-C6 -128°; C5-C6-O7-C8 -90°; C5-C6-S9-C10 -157°; C6-C11-C13-F14 -171° | 1.61